Calculated conformers (gas phase, atoms numbered as in the SMILES, hydrogens last, ±0.4 kJ/mol)

**CCCCCOC(C)=O**

conformer: shape | energy above the lowest (kJ/mol)
1: C1-C2-C3-C4 180°; C2-C3-C4-C5 178°; C3-C4-C5-O6 -178°; C4-C5-O6-C7 -83°; C5-O6-C7-C8 179° | 0.00
2: C1-C2-C3-C4 180°; C2-C3-C4-C5 180°; C3-C4-C5-O6 180°; C4-C5-O6-C7 -180°; C5-O6-C7-C8 -180° | 0.28
3: C1-C2-C3-C4 179°; C2-C3-C4-C5 178°; C3-C4-C5-O6 60°; C4-C5-O6-C7 84°; C5-O6-C7-C8 -179° | 0.30
4: C1-C2-C3-C4 -175°; C2-C3-C4-C5 -61°; C3-C4-C5-O6 -59°; C4-C5-O6-C7 179°; C5-O6-C7-C8 -180° | 1.29
5: C1-C2-C3-C4 -65°; C2-C3-C4-C5 -178°; C3-C4-C5-O6 64°; C4-C5-O6-C7 -179°; C5-O6-C7-C8 -180° | 2.00

**COC(=O)[C@@]1(Cl)CN(CN(C)C)CS[C@@H]1Nc1cnccn1**

1: C1-O2-C3-O4 -2°; O2-C3-C5-Cl6 2°; C7-N8-C9-N10 120°; N8-C9-N10-C11 63°; S14-C15-N16-C17 79°; C3 on C5 equatorial; Cl6 on C5 axial; C9 on N8 axial; N16 on C15 equatorial | 0.00
2: C1-O2-C3-O4 -3°; O2-C3-C5-Cl6 40°; C7-N8-C9-N10 -67°; N8-C9-N10-C11 170°; S14-C15-N16-C17 142°; C3 on C5 equatorial; Cl6 on C5 axial; C9 on N8 equatorial; N16 on C15 equatorial | 0.91
3: C1-O2-C3-O4 3°; O2-C3-C5-Cl6 175°; C7-N8-C9-N10 -166°; N8-C9-N10-C11 67°; S14-C15-N16-C17 83°; C3 on C5 equatorial; Cl6 on C5 axial; C9 on N8 equatorial; N16 on C15 equatorial | 2.87
4: C1-O2-C3-O4 -3°; O2-C3-C5-Cl6 42°; C7-N8-C9-N10 70°; N8-C9-N10-C11 -94°; S14-C15-N16-C17 142°; C3 on C5 equatorial; Cl6 on C5 axial; C9 on N8 equatorial; N16 on C15 equatorial | 12.37
5: C1-O2-C3-O4 2°; O2-C3-C5-Cl6 171°; C7-N8-C9-N10 -115°; N8-C9-N10-C11 -61°; S14-C15-N16-C17 71°; C3 on C5 equatorial; Cl6 on C5 axial; C9 on N8 equatorial; N16 on C15 equatorial | 15.36

**C#C[C@@H]1C[C@@H]1/C=C/N(C)C**

1: C4-C5-C6-C7 144°; C6-C7-N8-C9 -144° | 0.00
2: C4-C5-C6-C7 30°; C6-C7-N8-C9 -145° | 3.03

**C#C[C@@H]1C[C@@H]1/C=C\N(C)C**

1: C4-C5-C6-C7 -141°; C6-C7-N8-C9 148° | 0.00
2: C4-C5-C6-C7 -146°; C6-C7-N8-C9 152° | 0.07
3: C4-C5-C6-C7 82°; C6-C7-N8-C9 159° | 1.38
4: C4-C5-C6-C7 59°; C6-C7-N8-C9 41° | 1.67
5: C4-C5-C6-C7 88°; C6-C7-N8-C9 -22° | 2.11

**C#C[C@@H]1C[C@H]1/C=C/N(C)C**

1: C4-C5-C6-C7 -32°; C6-C7-N8-C9 -8° | 0.00
2: C4-C5-C6-C7 -26°; C6-C7-N8-C9 146° | 0.28
3: C4-C5-C6-C7 101°; C6-C7-N8-C9 -9° | 2.03
4: C4-C5-C6-C7 -92°; C6-C7-N8-C9 -8° | 8.75

**C=CCc1ccno1**

1: C1-C2-C3-C4 -115°; C2-C3-C4-C5 19° | 0.00
2: C1-C2-C3-C4 -3°; C2-C3-C4-C5 99° | 1.82
3: C1-C2-C3-C4 118°; C2-C3-C4-C5 110° | 2.52